Computed proton affinities of CS(=O)(=O)C=CCOO (isolated molecules, 298.15 K, ±0.5 kcal/mol)

ion formed,atom,proton affinity (kcal/mol)
CS(=O)(=[OH+])C=CCOO,O,198.5